# Computed effects of one substituent (isolated molecules, 298.15 K, machine-learned potential, ±0.02 eV)

## Bond dissociation enthalpy

| substituent | molecule | product | bond dissociation enthalpy (eV) |
| --- | --- | --- | --- |
| tert-butyl | CC(C)(C)c1ccc(OP(=O)(O)O)cc1 | CC(C)(C)c1c[c]c(OP(=O)(O)O)cc1 + [H] | 4.971 |
| phenyl | O=P(O)(O)Oc1ccc(-c2ccccc2)cc1 | O=P(O)(O)Oc1[c]cc(-c2ccccc2)cc1 + [H] | 4.983 |
| methoxy | COc1ccc(OP(=O)(O)O)cc1 | COc1c[c]c(OP(=O)(O)O)cc1 + [H] | 4.987 |
| formyl | O=Cc1ccc(OP(=O)(O)O)cc1 | O=Cc1c[c]c(OP(=O)(O)O)cc1 + [H] | 4.990 |
| carbamoyl | NC(=O)c1ccc(OP(=O)(O)O)cc1 | NC(=O)c1c[c]c(OP(=O)(O)O)cc1 + [H] | 4.991 |
| H | O=P(O)(O)Oc1ccccc1 | O=P(O)(O)Oc1[c]cccc1 + [H] | 4.991 |
| chloro | O=P(O)(O)Oc1ccc(Cl)cc1 | O=P(O)(O)Oc1[c]cc(Cl)cc1 + [H] | 5.002 |
| trifluoromethyl | O=P(O)(O)Oc1ccc(C(F)(F)F)cc1 | O=P(O)(O)Oc1[c]cc(C(F)(F)F)cc1 + [H] | 5.005 |

## Deprotonation enthalpy

| substituent | molecule | product | deprotonation enthalpy (eV) |
| --- | --- | --- | --- |
| nitro | O=[N+]([O-])COCC(F)(F)F | O=[N+]([O-])[CH-]OCC(F)(F)F | 15.094 |
| formyl | O=CCOCC(F)(F)F | O=C[CH-]OCC(F)(F)F | 15.254 |
| acetyl | CC(=O)COCC(F)(F)F | CC(=O)[CH-]OCC(F)(F)F | 15.396 |
| methylsulfonyl | CS(=O)(=O)COCC(F)(F)F | CS(=O)(=O)[CH-]OCC(F)(F)F | 15.568 |
| carboxy | O=C(O)COCC(F)(F)F | O=C(O)[CH-]OCC(F)(F)F | 15.573 |
| methoxycarbonyl | COC(=O)COCC(F)(F)F | COC(=O)[CH-]OCC(F)(F)F | 15.719 |
| cyano | N#CCOCC(F)(F)F | N#C[CH-]OCC(F)(F)F | 15.769 |
| carbamoyl | NC(=O)COCC(F)(F)F | NC(=O)[CH-]OCC(F)(F)F | 15.925 |

## Hydration of the carbonyl group with O

| substituent | molecule | product | reaction enthalpy (eV) |
| --- | --- | --- | --- |
| carboxy | [N-]=[N+]=CCC(=O)CC(=O)O | [N-]=[N+]=CCC(O)(O)CC(=O)O | -0.468 |
| methoxycarbonyl | COC(=O)CC(=O)CC=[N+]=[N-] | COC(=O)CC(O)(O)CC=[N+]=[N-] | -0.427 |
| dimethylamino | CN(C)CC(=O)CC=[N+]=[N-] | CN(C)CC(O)(O)CC=[N+]=[N-] | -0.386 |
| vinyl | C=CCC(=O)CC=[N+]=[N-] | C=CCC(O)(O)CC=[N+]=[N-] | -0.364 |
| H | CC(=O)CC=[N+]=[N-] | CC(O)(O)CC=[N+]=[N-] | -0.333 |
| methyl | CCC(=O)CC=[N+]=[N-] | CCC(O)(O)CC=[N+]=[N-] | -0.318 |
| isopropyl | CC(C)CC(=O)CC=[N+]=[N-] | CC(C)CC(O)(O)CC=[N+]=[N-] | -0.235 |